## Calculated conformers (gas phase, atoms numbered as in the SMILES, hydrogens last, ±0.1 kcal/mol)

### O=C1N[C@H](c2ccccc2)[C@@H]1B(O)O

| conformer | shape | energy above the lowest (kcal/mol) |
| --- | --- | --- |
| 1 | N3-C4-C5-C6 -34°; C4-C11-B12-O13 -123°; C11-B12-O13-H23 2°; C11-B12-O14-H24 179°; hydrogen bond O13-H···O1 2.16 Å | 0.00 |
| 2 | N3-C4-C5-C6 157°; C4-C11-B12-O13 45°; C11-B12-O13-H23 -9°; C11-B12-O14-H24 7°; hydrogen bond O14-H···O1 2.24 Å | 1.60 |
| 3 | N3-C4-C5-C6 173°; C4-C11-B12-O13 162°; C11-B12-O13-H23 176°; C11-B12-O14-H24 6° | 2.90 |
| 4 | N3-C4-C5-C6 162°; C4-C11-B12-O13 -83°; C11-B12-O13-H23 178°; C11-B12-O14-H24 -176° | 6.41 |

### O=C1N[C@H](c2ccccc2)[C@@H]1C1CC1

| conformer | shape | energy above the lowest (kcal/mol) |
| --- | --- | --- |
| 1 | N3-C4-C5-C6 -20°; C4-C11-C12-C13 -150° | 0.00 |
| 2 | N3-C4-C5-C6 -18°; C4-C11-C12-C13 95° | 0.54 |

### O=C1N[C@H](c2ccccc2)[C@H]1[C@H]1CO1

| conformer | shape | energy above the lowest (kcal/mol) |
| --- | --- | --- |
| 1 | N3-C4-C5-C6 -21°; C4-C11-C12-C13 -151° | 0.00 |
| 2 | N3-C4-C5-C6 -13°; C4-C11-C12-C13 -154° | 0.02 |
| 3 | N3-C4-C5-C6 148°; C4-C11-C12-C13 -157° | 0.03 |

### O=C1N[C@H](c2ccccc2)[C@H]1[C@@H]1CO1

| conformer | shape | energy above the lowest (kcal/mol) |
| --- | --- | --- |
| 1 | N3-C4-C5-C6 -35°; C4-C11-C12-C13 125° | 0.00 |
| 2 | N3-C4-C5-C6 -20°; C4-C11-C12-C13 30° | 1.69 |
| 3 | N3-C4-C5-C6 153°; C4-C11-C12-C13 -94° | 2.82 |

### O=C1N[C@H](c2ccccc2)[C@@H]1[C@H]1CO1

| conformer | shape | energy above the lowest (kcal/mol) |
| --- | --- | --- |
| 1 | N3-C4-C5-C6 152°; C4-C11-C12-C13 -140° | 0.00 |
| 2 | N3-C4-C5-C6 -20°; C4-C11-C12-C13 88° | 2.16 |
| 3 | N3-C4-C5-C6 175°; C4-C11-C12-C13 -13° | 3.51 |

### O=C1N[C@H](c2ccccc2)[C@@H]1[C@@H]1CO1

| conformer | shape | energy above the lowest (kcal/mol) |
| --- | --- | --- |
| 1 | N3-C4-C5-C6 -7°; C4-C11-C12-C13 161° | 0.00 |
| 2 | N3-C4-C5-C6 -17°; C4-C11-C12-C13 161° | 0.04 |
| 3 | N3-C4-C5-C6 -29°; C4-C11-C12-C13 -138° | 1.91 |